## Isomers (calculated, gas phase, 298.15 K)

### C9H14O (±0.009 eV)

isomer: relative enthalpy (eV)
C#C[C@H]1C[C@@H](C(C)C)CO1: 0.022
C#C[C@H]1C[C@H](C(C)C)CO1: 0.000

### C8H11F3O2 (±0.01 eV)

CO[C@H]1CCC(=O)[C@@H](C(F)(F)F)C1: 0.068
CO[C@H]1CCC(=O)[C@H](C(F)(F)F)C1: 0.000

### C13H25NS (±0.03 eV)

CN(C)[C@H]1CCC[C@H](SCC2CC2)CC1: 1.805
C=C[C@]1(NCC(C)(C)C)CCCCCS1: 0.959
C1CCCC(SC2CCNCC2)CCC1: 0.666
C1CCCC(CN[C@H]2CCCSC2)CC1: 0.467
C1CCC(CCC[C@H]2CCNCS2)CC1: 0.374
CCC(C)(C)[C@@H]1CC[C@H]2NCS[C@H]2CC1: 0.293
CC[C@]1(SC)CCC[C@H]2CCCC[C@@H]2N1: 0.000